Acidities of CCCC#CC(C)=O, calculated (isolated molecules, 298.15 K, from a machine-learned potential, ±1.9 kJ/mol)

ion formed	atom	deprotonation enthalpy (kJ/mol)
[CH2-]C(=O)C#CCCC	C	1516.0